## Tautomeric equilibria, computed (isolated molecules, 298.15 K, from a machine-learned potential, ±0.8 kcal/mol)

tautomer A: tautomer B | ΔH (A to B) (kcal/mol) | ΔG (A to B) (kcal/mol) | B at equilibrium (%)
COC(O)=C(CN)c1ncsc1COc1cnns1: COC(=O)C(CN)c1ncsc1COc1cnns1 | -17.1 | -17.3 | >99